**Calculated geometry and vibrations (gas phase, Å, at the energy minimum)**

C#CC[P@@H]CC(F)(F)F, C5H6F3P

15
C#CC[P@@H]CC(F)(F)F C5H6F3P
F 0.329 1.445 -1.549
P 0.265 -1.484 -0.532
C -1.892 0.467 1.935
F 2.197 0.494 -2.051
C 1.484 0.991 -1.035
C -1.732 -0.131 0.900
H 0.758 0.480 0.881
H -2.126 -1.714 -0.422
H 2.222 -0.381 0.376
F 2.150 2.056 -0.571
C -1.474 -0.844 -0.339
H -1.683 -0.205 -1.196
H 0.320 -2.143 0.714
C 1.248 -0.022 0.048
H -2.066 0.993 2.841

Vibrational wavenumbers, cm⁻¹: 33, 51, 119, 144, 178, 245, 330, 354, 378, 461, 533, 541, 620, 638, 652, 663, 723, 745, 842, 865, 901, 959, 983, 1081, 1165, 1207, 1247, 1267, 1297, 1344, 1455, 1464, 2170, 2417, 3059, 3073, 3108, 3136, 3463
Zero-point energy: 262.6 kJ/mol
Entropy at 298.15 K (vibrations below 60 cm^-1 counted as 60): 410.5 J/(mol K)
Rotational constants (GHz): 2.102, 0.916, 0.766

C=C(C)CBCC#N, C6H10BN

18
C=C(C)CBCC#N C6H10BN
H -2.718 1.418 0.465
H 1.867 0.215 -1.784
H 3.037 0.052 0.298
H 2.014 0.172 1.738
H -0.063 -1.383 1.654
N -2.793 -0.533 -2.007
C -0.293 -0.932 0.694
H 2.521 -1.406 1.160
C -1.901 1.139 -0.210
C 0.984 -0.510 -0.010
H -1.587 2.067 -0.689
C -2.423 0.226 -1.216
H -0.898 -1.596 0.082
H 0.078 -0.244 -1.907
C 2.214 -0.410 0.838
C 0.969 -0.144 -1.301
H -0.247 1.319 1.474
B -0.761 0.550 0.722

Vibrational wavenumbers, cm⁻¹: 68, 93, 119, 135, 188, 209, 312, 357, 410, 430, 499, 580, 654, 719, 772, 802, 842, 914, 940, 977, 986, 1010, 1054, 1066, 1122, 1141, 1194, 1239, 1267, 1306, 1413, 1433, 1453, 1481, 1489, 1502, 1674, 2291, 2622, 3029, 3035, 3086, 3097, 3100, 3132, 3144, 3154, 3237
Zero-point energy: 387.5 kJ/mol
Entropy at 298.15 K (vibrations below 60 cm^-1 counted as 60): 394.2 J/(mol K)
Rotational constants (GHz): 4.037, 1.216, 1.102

CNS(=O)(=O)c1cccc(OC(C)=O)c1, C9H11NO4S

26
CNS(=O)(=O)c1cccc(OC(C)=O)c1 C9H11NO4S
H -2.798 1.543 -0.531
H -2.121 0.449 0.695
O 1.099 -1.955 -1.046
S -0.348 2.825 0.125
O -1.105 -2.148 -0.578
H -3.508 1.490 1.083
H 0.191 -3.267 -3.132
H -1.043 -4.144 -2.196
C 2.107 -0.918 0.837
H 2.664 -1.829 0.998
N -1.728 2.539 0.944
H -1.577 2.623 1.940
O -0.692 2.863 -1.258
H 3.000 0.153 2.465
C 0.656 1.392 0.372
C -0.136 -2.525 -1.174
H 1.685 2.228 2.055
H 0.695 -4.362 -1.856
O 0.287 3.916 0.787
C 1.206 -0.850 -0.213
C 2.287 0.194 1.655
H -0.201 0.357 -1.307
C 1.555 1.353 1.434
C 0.480 0.302 -0.471
C -2.578 1.426 0.526
C -0.077 -3.656 -2.152

Vibrational wavenumbers, cm⁻¹: 31, 40, 57, 70, 88, 108, 133, 180, 190, 232, 272, 283, 322, 334, 361, 431, 448, 477, 511, 537, 573, 589, 608, 626, 677, 700, 728, 809, 835, 875, 919, 931, 952, 1000, 1017, 1033, 1071, 1094, 1098, 1117, 1152, 1162, 1177, 1202, 1244, 1251, 1304, 1339, 1392, 1411, 1443, 1460, 1464, 1480, 1487, 1510, 1514, 1527, 1640, 1641, 1822, 3032, 3068, 3124, 3143, 3162, 3186, 3198, 3212, 3219, 3224, 3578
Zero-point energy: 521.1 kJ/mol
Entropy at 298.15 K (vibrations below 60 cm^-1 counted as 60): 516.6 J/(mol K)
Rotational constants (GHz): 0.936, 0.359, 0.296

CC(=O)N[C@@H]1CC[C@@H](/C=N\c2ccnc3[nH]cnc23)C1, C14H17N5O

37
CC(=O)N[C@@H]1CC[C@@H](/C=N\c2ccnc3[nH]cnc23)C1 C14H17N5O
H -0.492 -2.288 -3.639
C -0.884 0.491 1.343
H 2.254 3.380 1.373
H -1.074 -0.612 -3.514
C 2.375 -1.748 -0.467
H 2.286 -2.796 -0.701
C 1.909 1.269 1.253
H -3.040 -1.852 0.283
H -4.068 0.059 1.240
C -1.129 -1.781 -1.676
O -0.935 -2.868 -1.158
C -2.431 -0.950 0.255
H 0.496 -1.062 -2.840
C -2.230 1.237 1.374
H 3.515 3.509 -0.737
C 2.202 0.158 0.457
H -2.556 1.360 2.409
C 0.006 0.813 2.497
N 1.862 -1.178 0.590
N 3.422 1.509 -1.190
N 3.035 -0.878 -1.295
H 3.526 -1.097 -2.142
H -0.359 0.720 0.415
H -1.995 0.058 -1.571
C -3.220 0.320 0.610
H -0.511 -1.659 1.058
N -1.876 -0.813 -1.086
H -0.447 0.732 3.486
C -1.318 -0.978 1.302
C 3.143 2.551 -0.400
C -0.525 -1.405 -3.009
C 2.941 0.367 -0.716
H -1.747 -1.264 2.268
H -2.156 2.232 0.941
N 1.226 1.181 2.471
H -3.627 0.797 -0.281
C 2.421 2.483 0.796

Vibrational wavenumbers, cm⁻¹: 19, 38, 44, 58, 76, 81, 87, 113, 144, 179, 204, 233, 282, 285, 308, 356, 379, 399, 447, 463, 480, 490, 502, 567, 576, 603, 624, 650, 659, 665, 686, 730, 754, 782, 804, 853, 866, 877, 890, 907, 912, 935, 937, 967, 972, 984, 1000, 1002, 1058, 1070, 1075, 1088, 1095, 1096, 1102, 1142, 1206, 1226, 1233, 1244, 1270, 1274, 1287, 1289, 1298, 1316, 1325, 1331, 1337, 1374, 1380, 1384, 1405, 1408, 1428, 1434, 1476, 1492, 1496, 1497, 1517, 1526, 1533, 1544, 1630, 1642, 1710, 1745, 3031, 3046, 3048, 3060, 3074, 3088, 3090, 3101, 3117, 3123, 3159, 3164, 3181, 3209, 3254, 3651, 3671
Zero-point energy: 801.0 kJ/mol
Entropy at 298.15 K (vibrations below 60 cm^-1 counted as 60): 569.1 J/(mol K)
Rotational constants (GHz): 0.479, 0.318, 0.234

C=C(C)/C(=C/[SiH3])C1CC1, C8H14Si

23
C=C(C)/C(=C/[SiH3])C1CC1 C8H14Si
H 1.770 1.482 0.929
H 0.323 -1.487 3.225
C -1.244 0.112 -0.755
Si -1.159 0.536 -2.561
H 1.555 -1.118 1.900
H -2.244 0.061 -0.338
H -2.513 -1.378 1.353
C 2.166 0.790 0.200
H -0.953 1.982 -2.790
H 3.176 0.458 0.385
H -0.100 -0.207 -3.268
H 1.047 1.780 -1.425
C -0.473 -0.694 1.443
C -1.888 -0.713 1.950
H -2.464 0.175 -3.155
C 1.196 -0.190 -0.404
C -0.222 -0.224 0.064
C 1.718 0.959 -1.222
H -1.913 -1.058 2.981
H -2.336 0.280 1.909
C 0.528 -1.121 2.229
H 2.417 0.737 -2.014
H 1.615 -1.162 -0.636

Vibrational wavenumbers, cm⁻¹: 57, 94, 126, 159, 175, 200, 238, 254, 300, 384, 408, 450, 525, 583, 635, 661, 736, 753, 806, 815, 838, 869, 897, 924, 948, 952, 964, 970, 978, 1025, 1060, 1067, 1068, 1093, 1131, 1136, 1207, 1226, 1281, 1342, 1408, 1434, 1444, 1471, 1492, 1507, 1514, 1610, 1666, 2233, 2244, 2260, 3037, 3100, 3130, 3142, 3144, 3146, 3150, 3156, 3231, 3244, 3250
Zero-point energy: 504.5 kJ/mol
Entropy at 298.15 K (vibrations below 60 cm^-1 counted as 60): 422.6 J/(mol K)
Rotational constants (GHz): 1.715, 1.087, 0.704